Relaxed molecules: calculated positions (pm); atoms in the order of the SMILES, hydrogens last

O=Cc1cccnc1F

Bonds of each atom but hydrogen, with their lengths:
O1: C2 121.0
C2: O1 121.0, C3 148.1, H10 109.8
C3: C2 148.1, C4 139.1, C8 139.5
C4: C3 139.1, C5 138.6, H11 108.2
C5: C4 138.6, C6 138.9, H12 107.9
C6: C5 138.9, N7 133.8, H13 108.2
N7: C6 133.8, C8 130.6
C8: C3 139.5, N7 130.6, F9 133.4
F9: C8 133.4

{"atoms": ["O", "C", "C", "C", "C", "C", "N", "C", "F", "H", "H", "H", "H"],
 "positions": [[283.6, 67.8, 71.7], [205.1, 82.1, -19.3], [66.6, 30.1, -13.4], [20.4, -39.0, 98.1], [-109.9, -86.1, 99.5], [-189.8, -62.1, -11.6], [-147.7, 4.1, -120.0], [-24.4, 47.1, -117.7], [16.0, 113.0, -226.4], [233.4, 134.7, -111.4], [88.1, -54.1, 181.1], [-149.3, -140.3, 184.1], [-292.1, -97.2, -14.8]]}

COP(=O)(CC(=O)CS)OC

Bonds of each atom but hydrogen, with their lengths:
C1: O2 143.9, H12 108.7, H13 108.4, H14 108.7
O2: C1 143.9, P3 158.0
P3: O2 158.0, O4 146.5, C5 179.7, O10 157.2
O4: P3 146.5
C5: P3 179.7, C6 151.4, H15 109.0, H16 108.7
C6: C5 151.4, O7 121.1, C8 150.8
O7: C6 121.1
C8: C6 150.8, S9 181.4, H17 108.6, H18 109.0
S9: C8 181.4, H19 133.9
O10: P3 157.2, C11 143.6
C11: O10 143.6, H20 108.8, H21 108.8, H22 108.4

{"atoms": ["C", "O", "P", "O", "C", "C", "O", "C", "S", "O", "C", "H", "H", "H", "H", "H", "H", "H", "H", "H", "H", "H"],
 "positions": [[-186.2, 171.5, 49.0], [-144.4, 94.3, -65.0], [-58.7, -36.9, -45.2], [-88.9, -110.4, 77.9], [114.2, 10.0, -59.4], [158.3, 73.9, 70.6], [153.2, 193.8, 87.1], [206.8, -18.8, 179.2], [371.3, -82.8, 137.5], [-81.0, -111.7, -181.6], [-210.1, -169.0, -207.7], [-106.7, 240.0, 77.4], [-274.1, 226.8, 17.9], [-210.5, 105.3, 131.7], [171.3, -80.7, -79.0], [126.1, 80.4, -141.4], [208.8, 33.9, 274.1], [141.1, -105.5, 185.6], [433.0, 36.0, 137.2], [-240.2, -232.7, -124.8], [-283.1, -89.8, -222.8], [-199.7, -227.7, -298.2]]}

CC(=O)O[C@H]1C[C@@H]1/C=C\CCO

Bonds of each atom but hydrogen, with their lengths:
C1: C2 149.6, H13 108.5, H14 108.9, H15 108.5
C2: C1 149.6, O3 120.5, O4 135.0
O3: C2 120.5
O4: C2 135.0, C5 141.3
C5: O4 141.3, C6 148.0, C7 149.9, H16 108.0
C6: C5 148.0, C7 152.0, H17 108.0, H18 107.9
C7: C5 149.9, C6 152.0, C8 147.1, H19 108.0
C8: C7 147.1, C9 133.9, H20 108.4
C9: C8 133.9, C10 150.1, H21 108.3
C10: C9 150.1, C11 152.7, H22 109.2, H23 109.1
C11: C10 152.7, O12 141.5, H24 108.9, H25 109.3
O12: C11 141.5, H26 96.2

{"atoms": ["C", "C", "O", "O", "C", "C", "C", "C", "C", "C", "C", "O", "H", "H", "H", "H", "H", "H", "H", "H", "H", "H", "H", "H", "H", "H"],
 "positions": [[270.7, 220.5, -115.3], [205.1, 130.5, -15.4], [227.3, 12.8, -2.2], [114.2, 197.2, 58.8], [42.4, 114.8, 148.4], [-90.6, 164.1, 190.7], [-79.9, 45.9, 95.7], [-107.0, -91.4, 141.1], [-153.8, -191.0, 64.9], [-190.0, -181.2, -80.4], [-72.2, -209.1, -173.5], [23.3, -104.7, -173.3], [364.3, 176.1, -147.6], [204.3, 229.5, -201.2], [286.7, 319.5, -73.9], [105.3, 61.6, 218.2], [-120.7, 145.3, 292.7], [-124.6, 257.3, 148.2], [-101.1, 68.2, -7.8], [-83.4, -112.6, 244.8], [-164.3, -288.5, 110.9], [-268.9, -253.4, -102.6], [-229.2, -82.3, -104.6], [-108.3, -216.2, -276.0], [-25.7, -304.6, -147.8], [76.1, -108.4, -93.0]]}

CC(=O)NCC(=O)/C=C(/O)S(C)(=O)=O

Bonds of each atom but hydrogen, with their lengths:
C1: C2 150.8, H15 108.7, H16 108.9, H17 108.6
C2: C1 150.8, O3 121.9, N4 135.6
O3: C2 121.9
N4: C2 135.6, C5 143.1, H18 100.7
C5: N4 143.1, C6 151.0, H19 109.4, H20 109.4
C6: C5 151.0, O7 121.8, C8 146.6
O7: C6 121.8
C8: C6 146.6, C9 134.4, H21 108.3
C9: C8 134.4, O10 133.3, S11 181.7
O10: C9 133.3, H22 97.6
S11: C9 181.7, C12 175.7, O13 142.5, O14 144.5
C12: S11 175.7, H23 108.3, H24 108.7, H25 108.9
O13: S11 142.5
O14: S11 144.5

{"atoms": ["C", "C", "O", "N", "C", "C", "O", "C", "C", "O", "S", "C", "O", "O", "H", "H", "H", "H", "H", "H", "H", "H", "H", "H", "H"],
 "positions": [[124.7, 195.4, 403.2], [108.3, 58.8, 341.5], [141.6, -43.7, 398.4], [55.2, 56.7, 216.7], [42.5, -66.3, 144.7], [-11.8, -39.5, 6.4], [-39.2, 73.6, -29.6], [-29.0, -159.1, -76.7], [-41.4, -161.7, -210.5], [-57.0, -276.5, -276.5], [-27.7, -21.5, -325.2], [-172.8, 74.9, -302.6], [88.6, 55.2, -295.3], [-39.5, -88.0, -452.9], [66.7, 272.0, 352.3], [230.1, 222.5, 399.4], [95.1, 190.1, 507.6], [31.2, 141.1, 167.3], [-24.3, -136.0, 196.1], [138.6, -117.8, 135.9], [-28.3, -255.2, -26.8], [-54.5, -255.0, -371.7], [-168.8, 120.8, -204.6], [-259.2, 10.1, -315.1], [-169.6, 149.2, -382.1]]}

COc1cc(B(O)O)no1

Bonds of each atom but hydrogen, with their lengths:
C1: O2 142.3, H11 108.4, H12 109.0, H13 108.9
O2: C1 142.3, C3 132.7
C3: O2 132.7, C4 135.8, O10 133.3
C4: C3 135.8, C5 142.5, H14 107.3
C5: C4 142.5, B6 156.3, N9 131.4
B6: C5 156.3, O7 135.7, O8 136.6
O7: B6 135.7, H15 95.6
O8: B6 136.6, H16 95.7
N9: C5 131.4, O10 140.5
O10: C3 133.3, N9 140.5

{"atoms": ["C", "O", "C", "C", "C", "B", "O", "O", "N", "O", "H", "H", "H", "H", "H", "H"],
 "positions": [[-73.1, -284.2, -113.0], [20.5, -264.3, -7.7], [36.8, -136.8, 25.4], [-14.1, -19.1, -19.4], [49.3, 77.0, 64.6], [31.9, 232.3, 61.9], [98.1, 308.0, 153.0], [-51.3, 280.3, -35.2], [130.5, 20.1, 150.9], [122.6, -117.9, 125.7], [-77.1, -391.2, -129.7], [-39.8, -233.5, -203.6], [-171.3, -247.0, -84.0], [-84.5, -1.5, -98.4], [83.8, 402.3, 146.1], [-62.2, 375.4, -36.5]]}

CC(=S)OCOc1ccccc1

Bonds of each atom but hydrogen, with their lengths:
C1: C2 149.6, H13 109.0, H14 108.3, H15 108.9
C2: C1 149.6, S3 163.2, O4 133.2
S3: C2 163.2
O4: C2 133.2, C5 143.5
C5: O4 143.5, O6 137.8, H16 108.6, H17 109.0
O6: C5 137.8, C7 137.6
C7: O6 137.6, C8 139.0, C12 139.2
C8: C7 139.0, C9 139.3, H18 107.8
C9: C8 139.3, C10 138.7, H19 108.2
C10: C9 138.7, C11 139.4, H20 108.0
C11: C10 139.4, C12 138.5, H21 108.1
C12: C7 139.2, C11 138.5, H22 108.0

{"atoms": ["C", "C", "S", "O", "C", "O", "C", "C", "C", "C", "C", "C", "H", "H", "H", "H", "H", "H", "H", "H", "H", "H"],
 "positions": [[-271.7, -139.4, -218.9], [-187.3, -197.8, -110.1], [-143.4, -354.6, -99.0], [-153.8, -102.9, -22.8], [-73.8, -140.7, 90.2], [-45.3, -25.8, 160.8], [54.1, 55.7, 111.8], [114.4, 39.3, -12.4], [215.5, 127.3, -50.5], [255.2, 230.8, 32.9], [192.8, 246.6, 156.5], [92.7, 159.5, 196.2], [-220.8, -53.4, -262.3], [-291.9, -213.8, -295.0], [-365.4, -104.0, -176.1], [-132.6, -205.6, 154.5], [15.5, -192.2, 54.9], [83.3, -38.8, -79.9], [262.6, 114.4, -147.0], [333.5, 298.6, 2.2], [222.7, 326.9, 222.4], [43.6, 169.6, 291.9]]}

COC[C@H](F)CC(F)F

Bonds of each atom but hydrogen, with their lengths:
C1: O2 141.0, H10 109.4, H11 109.4, H12 108.4
O2: C1 141.0, C3 140.4
C3: O2 140.4, C4 150.8, H13 109.8, H14 109.5
C4: C3 150.8, F5 139.4, C6 151.2, H15 109.1
F5: C4 139.4
C6: C4 151.2, C7 150.2, H16 108.8, H17 109.1
C7: C6 150.2, F8 136.6, F9 135.9, H18 108.7
F8: C7 136.6
F9: C7 135.9

{"atoms": ["C", "O", "C", "C", "F", "C", "C", "F", "F", "H", "H", "H", "H", "H", "H", "H", "H", "H"],
 "positions": [[189.7, -56.2, -218.3], [88.8, -59.9, -119.9], [117.1, 28.0, -14.2], [12.4, 13.5, 93.3], [31.6, -107.5, 159.9], [-128.9, 15.7, 39.6], [-230.6, 10.1, 150.0], [-219.3, 120.7, 229.3], [-355.8, 12.3, 97.1], [286.2, -86.7, -176.7], [199.7, 44.2, -260.6], [161.0, -125.4, -296.7], [117.2, 132.0, -49.3], [215.3, 6.4, 29.2], [27.0, 92.4, 167.2], [-143.4, -69.3, -26.8], [-145.7, 107.2, -17.3], [-222.1, -77.4, 214.0]]}

CC(=O)C/C=C/C(=O)Cc1ccc(C)cc1

Bonds of each atom but hydrogen, with their lengths:
C1: C2 150.5, H17 109.1, H18 108.5, H19 109.1
C2: C1 150.5, O3 120.9, C4 152.0
O3: C2 120.9
C4: C2 152.0, C5 149.0, H20 109.1, H21 109.7
C5: C4 149.0, C6 133.6, H22 108.1
C6: C5 133.6, C7 147.8, H23 108.4
C7: C6 147.8, O8 121.8, C9 151.8
O8: C7 121.8
C9: C7 151.8, C10 151.1, H24 108.9, H25 109.0
C10: C9 151.1, C11 139.3, C16 139.3
C11: C10 139.3, C12 139.0, H26 108.3
C12: C11 139.0, C13 139.4, H27 108.1
C13: C12 139.4, C14 150.4, C15 139.5
C14: C13 150.4, H28 108.7, H29 109.1, H30 108.9
C15: C13 139.5, C16 138.9, H31 108.4
C16: C10 139.3, C15 138.9, H32 108.3

{"atoms": ["C", "C", "O", "C", "C", "C", "C", "O", "C", "C", "C", "C", "C", "C", "C", "C", "H", "H", "H", "H", "H", "H", "H", "H", "H", "H", "H", "H", "H", "H", "H", "H"],
 "positions": [[-137.9, 81.6, -495.9], [-61.1, 33.9, -375.6], [-6.8, -74.1, -372.1], [-57.1, 129.3, -257.3], [42.7, 89.7, -154.0], [126.5, 175.3, -94.8], [224.2, 137.5, 9.4], [291.5, 223.5, 63.4], [237.3, -8.0, 50.5], [123.1, -50.5, 139.9], [91.8, 22.9, 254.1], [-13.0, -15.8, 336.8], [-89.6, -128.6, 307.8], [-204.0, -170.1, 396.1], [-57.7, -202.0, 193.6], [47.0, -163.5, 110.8], [-82.8, 162.9, -543.4], [-150.4, 0.3, -566.7], [-235.0, 121.4, -466.2], [-40.4, 231.2, -292.5], [-158.0, 128.0, -214.3], [43.9, -15.1, -127.5], [126.1, 280.8, -119.8], [332.2, -16.6, 103.3], [240.9, -72.1, -37.6], [150.1, 110.9, 278.5], [-35.6, 42.4, 425.1], [-205.2, -112.3, 488.2], [-299.6, -154.9, 345.8], [-197.1, -275.6, 422.2], [-115.3, -290.5, 169.3], [69.8, -222.2, 22.7]]}